Computed positions (Å), relaxed molecules. Atoms in the order of the SMILES, hydrogens last

# CC(=O)C#CCc1ccc(C#N)cc1

Bonds of each atom but hydrogen, with their lengths:
C1: C2 1.502, H15 1.085, H16 1.090, H17 1.090
C2: C1 1.502, O3 1.212, C4 1.458
O3: C2 1.212
C4: C2 1.458, C5 1.208
C5: C4 1.208, C6 1.457
C6: C5 1.457, C7 1.515, H18 1.092, H19 1.091
C7: C6 1.515, C8 1.397, C14 1.391
C8: C7 1.397, C9 1.384, H20 1.082
C9: C8 1.384, C10 1.397, H21 1.080
C10: C9 1.397, C11 1.434, C13 1.395
C11: C10 1.434, N12 1.157
N12: C11 1.157
C13: C10 1.395, C14 1.389, H22 1.080
C14: C7 1.391, C13 1.389, H23 1.081

Angles: C1–C2–O3 123°, C1–C2–C4 116°, O3–C2–C4 121°, C2–C4–C5 180°, C4–C5–C6 178°, C5–C6–C7 115°, C6–C7–C8 118°, C6–C7–C14 122°, C8–C7–C14 119°, C7–C8–C9 121°, C8–C9–C10 120°, C9–C10–C11 120°, C9–C10–C13 120°, C11–C10–C13 120°, C10–C11–N12 180°, C10–C13–C14 120°, C7–C14–C13 120°

atom	x (Å)	y (Å)	z (Å)
C1	1.236	-4.518	1.663
C2	1.044	-3.568	0.516
O3	1.255	-3.867	-0.639
C4	0.581	-2.231	0.867
C5	0.203	-1.122	1.161
C6	-0.249	0.229	1.467
C7	-0.393	1.135	0.261
C8	-0.809	2.452	0.470
C9	-0.953	3.327	-0.593
C10	-0.679	2.887	-1.890
C11	-0.825	3.788	-2.996
N12	-0.945	4.519	-3.885
C13	-0.265	1.573	-2.108
C14	-0.124	0.704	-1.034
H15	1.609	-5.467	1.291
H16	0.286	-4.662	2.178
H17	1.933	-4.090	2.383
H18	-1.206	0.169	1.989
H19	0.452	0.681	2.171
H20	-1.021	2.794	1.474
H21	-1.274	4.345	-0.429
H22	-0.054	1.238	-3.113
H23	0.198	-0.314	-1.204

# C=CO[C@@H](/C=C/CCl)[S@](C)=O

Bonds of each atom but hydrogen, with their lengths:
C1: C2 1.329, H12 1.078, H13 1.079
C2: C1 1.329, O3 1.365, H14 1.080
O3: C2 1.365, C4 1.406
C4: O3 1.406, C5 1.487, S9 1.853, H15 1.094
C5: C4 1.487, C6 1.332, H16 1.084
C6: C5 1.332, C7 1.486, H17 1.083
C7: C6 1.486, Cl8 1.797, H18 1.087, H19 1.086
Cl8: C7 1.797
S9: C4 1.853, C10 1.791, O11 1.483
C10: S9 1.791, H20 1.087, H21 1.088, H22 1.089
O11: S9 1.483

Angles: C1–C2–O3 127°, C2–O3–C4 117°, O3–C4–C5 115°, O3–C4–S9 106°, C5–C4–S9 110°, C4–C5–C6 124°, C5–C6–C7 122°, C6–C7–Cl8 110°, C4–S9–C10 97°, C4–S9–O11 105°, C10–S9–O11 107°

C4 [C@@H]: H15, C5, S9 clockwise seen from O3
C5=C6 E: C4 and C7 on opposite sides

atom	x (Å)	y (Å)	z (Å)
C1	-0.603	2.289	-1.839
C2	-1.056	2.204	-0.592
O3	-1.196	1.077	0.166
C4	-1.016	-0.158	-0.481
C5	0.385	-0.656	-0.516
C6	1.419	-0.003	0.012
C7	2.800	-0.552	0.001
Cl8	3.363	-0.823	1.686
S9	-2.106	-1.355	0.420
C10	-1.285	-1.242	2.008
O11	-1.779	-2.683	-0.154
H12	-0.564	3.261	-2.304
H13	-0.262	1.437	-2.407
H14	-1.366	3.068	-0.023
H15	-1.457	-0.141	-1.482
H16	0.510	-1.633	-0.969
H17	1.278	0.963	0.481
H18	3.513	0.139	-0.441
H19	2.851	-1.510	-0.508
H20	-0.255	-1.574	1.909
H21	-1.835	-1.898	2.680
H22	-1.337	-0.212	2.357

# CCc1ccc(C(=O)OC)cc1

Bonds of each atom but hydrogen, with their lengths:
C1: C2 1.528, H13 1.089, H14 1.089, H15 1.089
C2: C1 1.528, C3 1.503, H16 1.091, H17 1.090
C3: C2 1.503, C4 1.396, C12 1.396
C4: C3 1.396, C5 1.386, H18 1.083
C5: C4 1.386, C6 1.395, H19 1.081
C6: C5 1.395, C7 1.483, C11 1.394
C7: C6 1.483, O8 1.208, O9 1.344
O8: C7 1.208
O9: C7 1.344, C10 1.431
C10: O9 1.431, H20 1.086, H21 1.083, H22 1.087
C11: C6 1.394, C12 1.388, H23 1.079
C12: C3 1.396, C11 1.388, H24 1.081

Angles: C1–C2–C3 112°, C2–C3–C4 121°, C2–C3–C12 121°, C4–C3–C12 119°, C3–C4–C5 121°, C4–C5–C6 120°, C5–C6–C7 118°, C5–C6–C11 120°, C7–C6–C11 122°, C6–C7–O8 124°, C6–C7–O9 113°, O8–C7–O9 123°, C7–O9–C10 114°, C6–C11–C12 120°, C3–C12–C11 121°

atom	x (Å)	y (Å)	z (Å)
C1	-0.160	0.334	-3.896
C2	1.032	-0.077	-3.033
C3	0.706	0.002	-1.568
C4	0.857	1.201	-0.869
C5	0.508	1.295	0.469
C6	-0.003	0.182	1.136
C7	-0.352	0.329	2.570
O8	-0.249	1.356	3.197
O9	-0.800	-0.817	3.111
C10	-1.140	-0.718	4.497
C11	-0.158	-1.022	0.451
C12	0.195	-1.105	-0.889
H13	0.087	0.279	-4.955
H14	-0.464	1.355	-3.669
H15	-1.013	-0.316	-3.708
H16	1.333	-1.095	-3.284
H17	1.882	0.570	-3.250
H18	1.258	2.067	-1.382
H19	0.627	2.219	1.017
H20	-1.950	-0.008	4.638
H21	-1.447	-1.714	4.793
H22	-0.278	-0.392	5.074
H23	-0.549	-1.884	0.970
H24	0.075	-2.041	-1.417

# COc1ccc(C2=CCC[C@@H]2CF)cc1

Bonds of each atom but hydrogen, with their lengths:
C1: O2 1.414, H16 1.084, H17 1.092, H18 1.091
O2: C1 1.414, C3 1.359
C3: O2 1.359, C4 1.393, C15 1.394
C4: C3 1.393, C5 1.391, H19 1.080
C5: C4 1.391, C6 1.395, H20 1.081
C6: C5 1.395, C7 1.469, C14 1.401
C7: C6 1.469, C8 1.343, C11 1.518
C8: C7 1.343, C9 1.502, H21 1.081
C9: C8 1.502, C10 1.539, H22 1.094, H23 1.090
C10: C9 1.539, C11 1.538, H24 1.089, H25 1.089
C11: C7 1.518, C10 1.538, C12 1.515, H26 1.091
C12: C11 1.515, F13 1.391, H27 1.091, H28 1.090
F13: C12 1.391
C14: C6 1.401, C15 1.385, H29 1.082
C15: C3 1.394, C14 1.385, H30 1.081

Angles: C1–O2–C3 117°, O2–C3–C4 125°, O2–C3–C15 116°, C4–C3–C15 120°, C3–C4–C5 120°, C4–C5–C6 122°, C5–C6–C7 121°, C5–C6–C14 117°, C7–C6–C14 121°, C6–C7–C8 127°, C6–C7–C11 123°, C8–C7–C11 110°, C7–C8–C9 113°, C8–C9–C10 103°, C9–C10–C11 105°, C7–C11–C10 103°, C7–C11–C12 109°, C10–C11–C12 112°, C11–C12–F13 110°, C6–C14–C15 121°, C3–C15–C14 120°

atom	x (Å)	y (Å)	z (Å)
C1	-3.845	2.014	-2.842
O2	-2.494	1.693	-3.109
C3	-1.797	1.091	-2.110
C4	-2.317	0.792	-0.853
C5	-1.508	0.176	0.096
C6	-0.181	-0.161	-0.174
C7	0.656	-0.834	0.828
C8	0.234	-1.525	1.899
C9	1.368	-2.022	2.750
C10	2.590	-1.831	1.835
C11	2.172	-0.755	0.818
C12	2.601	0.635	1.240
F13	3.987	0.740	1.190
C14	0.322	0.163	-1.441
C15	-0.470	0.776	-2.397
H16	-4.231	2.464	-3.750
H17	-3.926	2.728	-2.020
H18	-4.424	1.120	-2.604
H19	-3.336	1.040	-0.596
H20	-1.921	-0.029	1.074
H21	-0.804	-1.698	2.147
H22	1.446	-1.435	3.670
H23	1.240	-3.061	3.055
H24	3.495	-1.553	2.373
H25	2.791	-2.761	1.306
H26	2.599	-0.952	-0.166
H27	2.291	0.839	2.266
H28	2.188	1.399	0.582
H29	1.347	-0.075	-1.691
H30	-0.078	1.019	-3.375

# O=C[C@@H](O)[C@@H](O)c1ccccc1

Bonds of each atom but hydrogen, with their lengths:
O1: C2 1.209
C2: O1 1.209, C3 1.512, H13 1.098
C3: C2 1.512, O4 1.404, C5 1.534, H14 1.098
O4: C3 1.404, H15 0.969
C5: C3 1.534, O6 1.409, C7 1.506, H16 1.095
O6: C5 1.409, H17 0.962
C7: C5 1.506, C8 1.395, C12 1.392
C8: C7 1.395, C9 1.389, H18 1.082
C9: C8 1.389, C10 1.392, H19 1.082
C10: C9 1.392, C11 1.389, H20 1.081
C11: C10 1.389, C12 1.392, H21 1.081
C12: C7 1.392, C11 1.392, H22 1.079

Angles: O1–C2–C3 121°, C2–C3–O4 110°, C2–C3–C5 112°, O4–C3–C5 108°, C3–C5–O6 109°, C3–C5–C7 112°, O6–C5–C7 110°, C5–C7–C8 119°, C5–C7–C12 121°, C8–C7–C12 119°, C7–C8–C9 120°, C8–C9–C10 120°, C9–C10–C11 120°, C10–C11–C12 120°, C7–C12–C11 120°

C3 [C@@H]: H14, O4, C5 clockwise seen from C2
C5 [C@@H]: H16, O6, C7 clockwise seen from C3

atom	x (Å)	y (Å)	z (Å)
O1	-0.229	-2.957	-1.835
C2	0.088	-2.042	-1.111
C3	0.754	-0.806	-1.672
O4	0.809	-0.893	-3.072
C5	-0.007	0.472	-1.296
O6	-1.301	0.417	-1.852
C7	-0.098	0.653	0.196
C8	1.048	0.996	0.914
C9	1.002	1.123	2.296
C10	-0.195	0.914	2.975
C11	-1.341	0.584	2.262
C12	-1.295	0.451	0.877
H13	-0.078	-2.077	-0.026
H14	1.762	-0.753	-1.241
H15	0.524	-1.793	-3.291
H16	0.555	1.308	-1.726
H17	-1.182	0.188	-2.779
H18	1.977	1.176	0.389
H19	1.896	1.392	2.842
H20	-0.233	1.017	4.050
H21	-2.276	0.430	2.783
H22	-2.184	0.201	0.318

# O=C(/C=C/O)OCF

Bonds of each atom but hydrogen, with their lengths:
O1: C2 1.203
C2: O1 1.203, C3 1.460, O6 1.370
C3: C2 1.460, C4 1.339, H9 1.081
C4: C3 1.339, O5 1.342, H10 1.079
O5: C4 1.342, H11 0.962
O6: C2 1.370, C7 1.397
C7: O6 1.397, F8 1.367, H12 1.085, H13 1.085
F8: C7 1.367

Angles: O1–C2–C3 127°, O1–C2–O6 123°, C3–C2–O6 110°, C2–C3–C4 119°, C3–C4–O5 126°, C2–O6–C7 115°, O6–C7–F8 109°

C3=C4 E: C2 and O5 on opposite sides

atom	x (Å)	y (Å)	z (Å)
O1	-1.298	0.158	-0.833
C2	-0.319	0.181	-0.135
C3	0.791	-0.768	-0.153
C4	0.755	-1.782	-1.026
O5	1.687	-2.737	-1.169
O6	-0.093	1.150	0.807
C7	-1.120	2.084	0.962
F8	-2.055	1.588	1.827
H9	1.607	-0.623	0.541
H10	-0.072	-1.903	-1.709
H11	2.396	-2.593	-0.535
H12	-0.670	2.963	1.411
H13	-1.609	2.284	0.014

# CN(C)/C=N/OC(=O)CS

Bonds of each atom but hydrogen, with their lengths:
C1: N2 1.447, H11 1.086, H12 1.088, H13 1.095
N2: C1 1.447, C3 1.448, C4 1.355
C3: N2 1.448, H14 1.094, H15 1.087, H16 1.088
C4: N2 1.355, N5 1.286, H17 1.085
N5: C4 1.286, O6 1.430
O6: N5 1.430, C7 1.360
C7: O6 1.360, O8 1.199, C9 1.505
O8: C7 1.199
C9: C7 1.505, S10 1.814, H18 1.085, H19 1.086
S10: C9 1.814, H20 1.338

Angles: C1–N2–C3 117°, C1–N2–C4 118°, C3–N2–C4 118°, N2–C4–N5 122°, C4–N5–O6 107°, N5–O6–C7 114°, O6–C7–O8 118°, O6–C7–C9 118°, O8–C7–C9 124°, C7–C9–S10 112°

C4=N5 E: N2 and O6 on opposite sides

atom	x (Å)	y (Å)	z (Å)
C1	-0.861	-0.478	-1.854
N2	-1.604	-0.491	-0.612
C3	-3.003	-0.126	-0.692
C4	-0.935	-0.199	0.530
N5	0.343	-0.055	0.550
O6	0.716	0.145	1.916
C7	2.058	0.211	2.124
O8	2.439	0.383	3.248
C9	2.970	0.063	0.936
S10	3.069	1.588	-0.041
H11	0.063	-1.036	-1.731
H12	-1.468	-0.944	-2.627
H13	-0.609	0.541	-2.164
H14	-3.139	0.899	-1.048
H15	-3.460	-0.218	0.290
H16	-3.513	-0.802	-1.375
H17	-1.525	-0.119	1.437
H18	2.671	-0.763	0.300
H19	3.968	-0.105	1.329
H20	1.820	1.509	-0.514

# C[Si](C)(C)c1ccc(C2CCC2)s1

Bonds of each atom but hydrogen, with their lengths:
C1: Si2 1.866, H14 1.092, H15 1.091, H16 1.091
Si2: C1 1.866, C3 1.866, C4 1.866, C5 1.862
C3: Si2 1.866, H17 1.092, H18 1.091, H19 1.091
C4: Si2 1.866, H20 1.090, H21 1.092, H22 1.090
C5: Si2 1.862, C6 1.376, S13 1.724
C6: C5 1.376, C7 1.422, H23 1.081
C7: C6 1.422, C8 1.369, H24 1.082
C8: C7 1.369, C9 1.486, S13 1.724
C9: C8 1.486, C10 1.551, C12 1.550, H25 1.092
C10: C9 1.551, C11 1.544, H26 1.090, H27 1.087
C11: C10 1.544, C12 1.543, H28 1.089, H29 1.086
C12: C9 1.550, C11 1.543, H30 1.090, H31 1.087
S13: C5 1.724, C8 1.724

Angles: C1–Si2–C3 109°, C1–Si2–C4 111°, C1–Si2–C5 109°, C3–Si2–C4 111°, C3–Si2–C5 109°, C4–Si2–C5 107°, Si2–C5–C6 128°, Si2–C5–S13 122°, C6–C5–S13 109°, C5–C6–C7 114°, C6–C7–C8 113°, C7–C8–C9 128°, C7–C8–S13 110°, C9–C8–S13 122°, C8–C9–C10 120°, C8–C9–C12 120°, C10–C9–C12 88°, C9–C10–C11 88°, C10–C11–C12 88°, C9–C12–C11 88°, C5–S13–C8 94°

atom	x (Å)	y (Å)	z (Å)
C1	-1.904	3.059	-0.182
Si2	-1.828	1.732	1.128
C3	-0.845	2.356	2.586
C4	-3.546	1.234	1.659
C5	-1.000	0.219	0.427
C6	-1.513	-1.050	0.291
C7	-0.607	-1.978	-0.291
C8	0.605	-1.424	-0.603
C9	1.787	-2.083	-1.216
C10	3.169	-2.007	-0.517
C11	3.822	-1.939	-1.914
C12	2.461	-1.469	-2.470
S13	0.616	0.246	-0.174
H14	-0.902	3.326	-0.523
H15	-2.380	3.962	0.203
H16	-2.471	2.718	-1.049
H17	0.178	2.598	2.292
H18	-1.295	3.257	3.005
H19	-0.795	1.604	3.375
H20	-4.134	0.878	0.813
H21	-4.070	2.087	2.094
H22	-3.516	0.443	2.409
H23	-2.515	-1.310	0.601
H24	-0.837	-3.019	-0.473
H25	1.533	-3.127	-1.411
H26	3.274	-1.060	0.013
H27	3.441	-2.824	0.147
H28	4.075	-2.933	-2.281
H29	4.677	-1.283	-2.045
H30	2.381	-0.382	-2.449
H31	2.137	-1.832	-3.442